## Isomers of C7H12O (calculated, gas phase, 298.15 K, machine-learned potential, ±1.5 kJ/mol)

isomer: ΔH relative to the lowest isomer listed (kJ/mol)
C#CCC[C@H](C)OC: 0
C#CC(C)(C)COC: 2